## Calculated electron affinities of radicals (isolated molecules, 298.15 K, from a machine-learned potential, ±2 kJ/mol)

{"radical": "CC(C)(C)CCCC[O]", "anion": "CC(C)(C)CCCC[O-]", "electron_affinity_kj_per_mol": 182.3}